Bond dissociation enthalpy by substituent (computed, isolated molecules, 298.15 K, ±3 kJ/mol)

substituent,molecule,product,bond dissociation enthalpy (kJ/mol)
methyl,Cc1cccc(C(=O)NCCc2ccccc2)c1,Cc1cccc(C(=O)[N]CCc2ccccc2)c1 + [H],448.7
amino,Nc1cccc(C(=O)NCCc2ccccc2)c1,Nc1cccc(C(=O)[N]CCc2ccccc2)c1 + [H],449.1
bromo,O=C(NCCc1ccccc1)c1cccc(Br)c1,O=C([N]CCc1ccccc1)c1cccc(Br)c1 + [H],448.1
chloro,O=C(NCCc1ccccc1)c1cccc(Cl)c1,O=C([N]CCc1ccccc1)c1cccc(Cl)c1 + [H],448.2
hydroxy,O=C(NCCc1ccccc1)c1cccc(O)c1,O=C([N]CCc1ccccc1)c1cccc(O)c1 + [H],452.7
mercapto,O=C(NCCc1ccccc1)c1cccc(S)c1,O=C([N]CCc1ccccc1)c1cccc(S)c1 + [H],442.0
fluoro,O=C(NCCc1ccccc1)c1cccc(F)c1,O=C([N]CCc1ccccc1)c1cccc(F)c1 + [H],449.8
H,O=C(NCCc1ccccc1)c1ccccc1,O=C([N]CCc1ccccc1)c1ccccc1 + [H],443.0